# Conformers (calculated, isolated molecules, atoms numbered as in the SMILES, hydrogens last, ±0.1 kcal/mol)

## CSCBC(C)(C)C

conformer: shape, relative energy (kcal/mol)
1: C1-S2-C3-B4 179°; S2-C3-B4-C5 180°; C3-B4-C5-C6 1°, 0.00
2: C1-S2-C3-B4 177°; S2-C3-B4-C5 85°; C3-B4-C5-C6 -110°, 0.48

## O[C@H](C[C@@H]1CO1)Oc1ccccc1

1: H14-O1-C2-C3 39°; O1-C2-C3-C4 -67°; C2-C3-C4-C5 131°; O1-C2-O7-C8 -72°; C2-O7-C8-C9 12°; hydrogen bond O1-H···O6 1.99 Å, 0.00
2: H14-O1-C2-C3 64°; O1-C2-C3-C4 61°; C2-C3-C4-C5 144°; O1-C2-O7-C8 -75°; C2-O7-C8-C9 -166°, 2.15
3: H14-O1-C2-C3 56°; O1-C2-C3-C4 175°; C2-C3-C4-C5 -90°; O1-C2-O7-C8 -74°; C2-O7-C8-C9 -169°, 2.32
4: H14-O1-C2-C3 59°; O1-C2-C3-C4 162°; C2-C3-C4-C5 19°; O1-C2-O7-C8 -76°; C2-O7-C8-C9 14°, 2.71

## C(=N/c1cnc2nnccc2c1)/C1CCCCC1

1: C1-N2-C3-C4 74°; N2-C1-C13-C14 -115°; C1 on C13 equatorial, 0.00
2: C1-N2-C3-C4 87°; N2-C1-C13-C14 -123°; C1 on C13 equatorial, 0.06
3: C1-N2-C3-C4 86°; N2-C1-C13-C14 129°; C1 on C13 equatorial, 0.08
4: C1-N2-C3-C4 -88°; N2-C1-C13-C14 -105°; C1 on C13 equatorial, 0.10
5: C1-N2-C3-C4 -107°; N2-C1-C13-C14 127°; C1 on C13 equatorial, 0.12

## C(=N\c1cnc2nnccc2c1)/C1CCCCC1

1: C1-N2-C3-C4 133°; N2-C1-C13-C14 -121°; C1 on C13 equatorial, 0.00
2: C1-N2-C3-C4 -48°; N2-C1-C13-C14 -123°; C1 on C13 equatorial, 0.29
3: C1-N2-C3-C4 -130°; N2-C1-C13-C14 13°; C1 on C13 axial, 0.75
4: C1-N2-C3-C4 -51°; N2-C1-C13-C14 -139°; C1 on C13 axial, 1.06
5: C1-N2-C3-C4 51°; N2-C1-C13-C14 -94°; C1 on C13 axial, 2.42